Electron affinities of radicals (computed, isolated molecules, 298.15 K, from a machine-learned potential, ±2 kJ/mol)

radical: anion, electron affinity (kJ/mol)
[NH]CC1CCCC(Cc2ccccc2)O1: [NH-]CC1CCCC(Cc2ccccc2)O1, 76.1
[NH]CC1CCCC(N)O1: [NH-]CC1CCCC(N)O1, 84.2
[NH]CC1CCCC(O)O1: [NH-]CC1CCCC(O)O1, 90.7
[NH]CC1CCCC(F)O1: [NH-]CC1CCCC(F)O1, 92.7
[NH]CC1CCCC(S)O1: [NH-]CC1CCCC(S)O1, 95.6
[NH]CC1CCCC(Cl)O1: [NH-]CC1CCCC(Cl)O1, 100.5
NCC1CCCC([S])O1: NCC1CCCC([S-])O1, 225.7
NCC1CCCC([O])O1: NCC1CCCC([O-])O1, 244.4